Reaction thermochemistry (computed, gas phase, 298.15 K, machine-learned potential, ±3 kJ/mol)

{"reaction": "COc1c[nH]c2cc([N+](=O)[O-])ccc12 + nitric acid (O[N+](=O)[O-]) = COc1c[nH]c2c([N+](=O)[O-])c([N+](=O)[O-])ccc12 + water (O)", "heat_of_reaction_kj_per_mol": -89.2, "gibbs_energy_of_reaction_kj_per_mol": -81.1}
{"reaction": "COc1c[nH]c2cc([N+](=O)[O-])ccc12 + 3 hydrogen ([H][H]) = COc1c[nH]c2cc(N)ccc12 + 2 water (O)", "heat_of_reaction_kj_per_mol": -446.0, "gibbs_energy_of_reaction_kj_per_mol": -433.8}
{"reaction": "Cc1cccc(NCO)c1 + nitric acid (O[N+](=O)[O-]) = Cc1cc(NCO)cc([N+](=O)[O-])c1 + water (O)", "heat_of_reaction_kj_per_mol": -128.9, "gibbs_energy_of_reaction_kj_per_mol": -123.2}
{"reaction": "Cc1cccc(NCO)c1 + chlorine (ClCl) = Cc1cc(Cl)cc(NCO)c1 + hydrogen chloride (Cl)", "heat_of_reaction_kj_per_mol": -124.9, "gibbs_energy_of_reaction_kj_per_mol": -123.1}